Tautomeric equilibria, calculated (gas phase, 298.15 K, ±0.02 eV)

tautomer A,tautomer B,ΔH (A to B) (eV),ΔG (A to B) (eV)
NC(Cl)C(=O)OCO,NC(Cl)=C(O)OCO,1.107,1.111
NC(Cl)C(=O)OCO,N=C(Cl)C(O)OCO,0.847,0.845
COc1ccc2c(C(N)=O)c[nH]c2c1,COc1ccc2c(C(=N)O)c[nH]c2c1,0.504,0.505
COc1ccc2c(C(N)=O)c[nH]c2c1,COc1ccc2c(c1)N=CC2C(=N)O,1.025,1.031
COc1ccc2c(C(N)=O)c[nH]c2c1,COc1ccc2c(c1)N=CC2C(N)=O,0.500,0.489
COc1ccc2c(C(N)=O)c[nH]c2c1,COc1ccc2c(c1)N=CC2=C(N)O,0.956,0.950
O=CC1CC(=O)N(C(F)(F)F)C1,OC=C1C=C(O)N(C(F)(F)F)C1,1.082,1.073
O=CC1CC(=O)N(C(F)(F)F)C1,O=CC1C=C(O)N(C(F)(F)F)C1,0.939,0.941
O=CC1CC(=O)N(C(F)(F)F)C1,O=C1CC(=CO)CN1C(F)(F)F,0.317,0.313
CC(=O)OCCCCN=[N+]=[N-],C=C(O)OCCCCN=[N+]=[N-],1.128,1.149
CC(=O)Oc1c[nH]c(F)n1,C=C(O)Oc1c[nH]c(F)n1,1.096,1.129
CC(=O)Oc1c[nH]c(F)n1,C=C(O)Oc1cnc(F)[nH]1,1.342,1.359
CC(=O)Oc1c[nH]c(F)n1,CC(=O)Oc1cnc(F)[nH]1,0.119,0.117
COC(=O)CC#CCC1CC1,COC(O)=CC#CCC1CC1,0.777,0.793